Electron affinities of radicals (calculated, isolated molecules, 298.15 K, ±0.4 to 0.8 kcal/mol)

| radical | anion | electron affinity (kcal/mol) |
| --- | --- | --- |
| [NH]N=CN | [NH-]N=CN | 19.1 |
| [NH]C=NN | [NH-]C=NN | 29.3 |
| N#C[C](O)C=CC(=O)O | N#C[C-](O)C=CC(=O)O | 57.5 |
| [O]c1cccc(N(CNC(=O)n2nccn2)C2CCSC2F)c1 | O=C(NCN(c1cccc([O-])c1)C1CCSC1F)n1nccn1 | 61.9 |
| O=C([N]CN(c1cccc(O)c1)C1CCSC1F)n1nccn1 | O=C([N-]CN(c1cccc(O)c1)C1CCSC1F)n1nccn1 | 85.1 |
| N#CC(O)C=CC([O])=O | N#CC(O)C=CC(=O)[O-] | 102.5 |